Conformers of C[C@H](CCl)CC(N)=O (calculated, isolated molecules, atoms numbered as in the SMILES, hydrogens last, machine-learned potential, ±0.1 kcal/mol)

conformer	shape	energy above the lowest (kcal/mol)
1	C1-C2-C3-Cl4 -65°; C1-C2-C5-C6 -175°; C2-C5-C6-N7 -146°; C5-C6-N7-H17 12°	0.00
2	C1-C2-C3-Cl4 177°; C1-C2-C5-C6 66°; C2-C5-C6-N7 99°; C5-C6-N7-H17 -173°	0.35
3	C1-C2-C3-Cl4 -64°; C1-C2-C5-C6 -68°; C2-C5-C6-N7 145°; C5-C6-N7-H17 2°	0.71
4	C1-C2-C3-Cl4 172°; C1-C2-C5-C6 -65°; C2-C5-C6-N7 -83°; C5-C6-N7-H17 -11°	1.47